## Acidities of O=C(O)c1cnoc1, computed (gas phase, 298.15 K, from a machine-learned potential, ±1.9 kJ/mol)

| ion formed | atom | deprotonation enthalpy (kJ/mol) |
| --- | --- | --- |
| O=C([O-])c1cnoc1 | O | 1394.7 |